Calculated enthalpies of isomers (gas phase, 298.15 K)

**C13H19N (±0.01 eV)**

isomer: enthalpy above the lowest of these (eV)
CC/C=C\N(C)CCc1ccccc1: 0.166
CC/C=C/N(C)CCc1ccccc1: 0.000

**C13H20OS (±0.03 eV)**

CCOC[C@@H](C)c1cc(SC)ccc1C: 0.000
C(=C\[C@@]12CCS[C@@H]1CC2)/[C@@H]1CCCOC1: 1.135

**C5H8OS (±0.007 eV)**

O=CC/C=C/CS: 0.000
O=CC/C=C\CS: 0.040

**C14H8N2O (±0.03 eV)**

C(#Cc1ccc2ccoc2c1)c1ccnnc1: 0.961
C(#Cc1ccncn1)c1ccc2occc2c1: 0.000

**C14H18N6OS (±0.04 eV)**

CN/C(=C\c1ncn(/C=C/c2ncc(SC)cc2N)n1)OC: 0.000
Oc1ccc(NCc2nn[nH]n2)c(/N=C/C2CCSCC2)c1: 0.206
C[C@@H](c1nnc2c(n1)CCCCC2)[C@H]1N[C@H]1Oc1cnsn1: 0.673

**C10H7F2N (±0.01 eV)**

N#Cc1ccc(/C=C/C(F)F)cc1: 0.000
N#Cc1ccc(/C=C\C(F)F)cc1: 0.089

**C9H8N2S (±0.02 eV)**

CSc1ccnc2cccnc12: 0.000
CSc1cnnc2ccccc12: 0.934

**C9H16O4S (±0.01 eV)**

COC(=O)[C@@H]1CCC[C@@H](S(C)(=O)=O)C1: 0.000
COC(=O)[C@@H]1CCC[C@H](S(C)(=O)=O)C1: 0.043